**Computed geometry and vibrations (gas phase, Å, at the energy minimum)**

N#C[C@@H]1[C@H](/C=C/[C@H](O)Oc2nn[nH]n2)CC[C@@H]1Cl, C10H12ClN5O2

30
N#C[C@@H]1[C@H](/C=C/[C@H](O)Oc2nn[nH]n2)CC[C@@H]1Cl C10H12ClN5O2
N 1.86 0.49 -1.76
C 1.71 -0.11 -0.78
C 1.49 -0.84 0.46
C 0.45 -0.12 1.36
C -0.76 0.33 0.62
C -1.95 -0.27 0.70
C -3.17 0.11 -0.11
O -3.88 -0.99 -0.53
O -2.82 0.99 -1.19
C -1.99 0.48 -2.11
N -1.81 -0.84 -2.34
N -0.91 -0.91 -3.29
N -0.62 0.33 -3.59
N -1.25 1.25 -2.88
C 1.26 1.02 2.01
C 2.75 0.61 1.92
C 2.72 -0.82 1.37
Cl 4.22 -1.30 0.57
H 1.18 -1.86 0.21
H 0.16 -0.85 2.12
H -0.62 1.16 -0.06
H -2.11 -1.10 1.38
H -3.85 0.72 0.48
H -3.29 -1.52 -1.08
H 0.11 0.56 -4.24
H 0.93 1.19 3.03
H 1.10 1.95 1.46
H 3.27 0.65 2.88
H 3.29 1.24 1.22
H 2.55 -1.54 2.17

Frequencies (harmonic, cm-1): 36, 41, 53, 60, 91, 93, 123, 143, 152, 167, 190, 246, 264, 322, 350, 375, 383, 408, 421, 515, 537, 579, 591, 617, 637, 685, 698, 718, 748, 791, 800, 833, 852, 861, 926, 948, 969, 1002, 1012, 1020, 1030, 1065, 1077, 1089, 1116, 1141, 1176, 1182, 1188, 1198, 1214, 1243, 1268, 1274, 1280, 1304, 1310, 1316, 1326, 1336, 1351, 1356, 1375, 1392, 1405, 1472, 1495, 1515, 1516, 1584, 1724, 2292, 3053, 3068, 3079, 3094, 3103, 3116, 3118, 3138, 3154, 3163, 3660, 3711
Zero-point energy: 144.9 kcal/mol
Entropy at 298.15 K (vibrations below 60 cm^-1 counted as 60): 547.7 J/(mol K)
Rotational constants (GHz): 0.680, 0.240, 0.202

N#C[C@@H]1[C@@H]2[C@@H](CN[C@H]1F)CSC[C@@H]2F, C9H12F2N2S

26
N#C[C@@H]1[C@@H]2[C@@H](CN[C@H]1F)CSC[C@@H]2F C9H12F2N2S
N -2.00 2.36 -2.22
C -1.66 1.37 -1.74
C -1.16 0.14 -1.12
C -0.12 0.47 -0.03
C 0.49 -0.81 0.53
C 1.01 -1.68 -0.61
N 0.01 -1.98 -1.62
C -0.54 -0.78 -2.17
F -1.52 -1.13 -3.07
C 1.61 -0.50 1.52
S 1.01 0.37 2.98
C 0.24 1.76 2.13
C -0.74 1.35 1.05
F -1.80 0.67 1.62
H -2.01 -0.39 -0.66
H 0.68 1.06 -0.50
H -0.29 -1.37 1.06
H 1.40 -2.62 -0.22
H 1.85 -1.18 -1.11
H -0.74 -2.53 -1.22
H 0.25 -0.25 -2.71
H 2.07 -1.42 1.88
H 2.39 0.10 1.03
H -0.27 2.34 2.89
H 1.01 2.39 1.68
H -1.15 2.25 0.59

Frequencies (harmonic, cm-1): 60, 78, 116, 138, 157, 190, 224, 267, 274, 313, 319, 356, 385, 423, 462, 486, 536, 545, 591, 634, 678, 754, 782, 819, 835, 857, 905, 938, 978, 1030, 1052, 1066, 1071, 1101, 1108, 1117, 1127, 1140, 1180, 1185, 1219, 1242, 1261, 1287, 1303, 1307, 1346, 1348, 1354, 1372, 1381, 1388, 1403, 1412, 1419, 1458, 1472, 1492, 1502, 2292, 3004, 3024, 3024, 3042, 3044, 3046, 3058, 3072, 3096, 3101, 3120, 3504
Zero-point energy: 131.0 kcal/mol
Entropy at 298.15 K (vibrations below 60 cm^-1 counted as 60): 461.4 J/(mol K)
Rotational constants (GHz): 0.994, 0.470, 0.355

N#C[C@@H]1[C@H]2[C@@H](CN[C@H]1F)CSC[C@@H]2F, C9H12F2N2S

26
N#C[C@@H]1[C@H]2[C@@H](CN[C@H]1F)CSC[C@@H]2F C9H12F2N2S
N 0.41 -2.89 0.87
C 0.25 -1.76 1.08
C 0.07 -0.35 1.41
C -0.67 0.50 0.36
C 0.18 0.80 -0.89
C 1.52 1.37 -0.44
N 2.17 0.46 0.51
C 1.45 0.26 1.70
F 1.20 1.46 2.40
C 0.33 -0.39 -1.83
S -1.26 -0.90 -2.51
C -2.11 -1.21 -0.95
C -2.06 -0.05 0.03
F -2.80 1.00 -0.50
H -0.50 -0.32 2.34
H -0.86 1.45 0.86
H -0.35 1.58 -1.44
H 1.37 2.36 -0.01
H 2.18 1.47 -1.31
H 3.12 0.72 0.69
H 2.02 -0.37 2.37
H 0.82 -1.23 -1.35
H 0.93 -0.10 -2.69
H -1.71 -2.11 -0.48
H -3.15 -1.40 -1.20
H -2.56 -0.35 0.96

Frequencies (harmonic, cm-1): 72, 90, 126, 150, 166, 175, 199, 236, 308, 334, 358, 371, 387, 436, 447, 483, 572, 587, 661, 675, 724, 750, 763, 774, 845, 871, 900, 932, 940, 975, 978, 993, 1008, 1059, 1099, 1109, 1135, 1163, 1182, 1219, 1236, 1247, 1267, 1282, 1303, 1308, 1340, 1344, 1364, 1375, 1379, 1398, 1406, 1419, 1451, 1466, 1486, 1514, 1517, 2291, 3014, 3026, 3051, 3059, 3063, 3066, 3075, 3097, 3113, 3121, 3129, 3576
Zero-point energy: 131.6 kcal/mol
Entropy at 298.15 K (vibrations below 60 cm^-1 counted as 60): 454.8 J/(mol K)
Rotational constants (GHz): 0.928, 0.499, 0.483

N#C[C@@H]1[C@H]2[C@@H](CN[C@H]1F)CSC[C@H]2F, C9H12F2N2S

26
N#C[C@@H]1[C@H]2[C@@H](CN[C@H]1F)CSC[C@H]2F C9H12F2N2S
N 0.89 2.45 1.23
C 0.58 1.34 1.30
C 0.15 -0.06 1.41
C 0.21 -0.85 0.09
C -0.66 -0.19 -1.00
C -1.88 0.47 -0.33
N -2.23 -0.24 0.90
C -1.28 -0.14 1.96
F -1.36 -1.31 2.71
C 0.05 0.86 -1.85
S 1.58 0.28 -2.61
C 2.40 -0.14 -1.06
C 1.61 -1.23 -0.37
F 2.33 -1.66 0.76
H 0.80 -0.53 2.14
H -0.28 -1.79 0.35
H -1.00 -0.98 -1.66
H -1.67 1.53 -0.15
H -2.74 0.42 -0.99
H -3.16 0.01 1.22
H -1.47 0.67 2.67
H 0.28 1.76 -1.27
H -0.60 1.16 -2.67
H 2.51 0.75 -0.44
H 3.39 -0.51 -1.31
H 1.54 -2.08 -1.04

Frequencies (harmonic, cm-1): 55, 73, 116, 150, 164, 195, 211, 261, 293, 323, 347, 362, 381, 400, 456, 486, 526, 544, 588, 629, 727, 758, 770, 792, 829, 860, 921, 951, 970, 990, 1003, 1047, 1050, 1067, 1097, 1100, 1151, 1160, 1203, 1212, 1223, 1241, 1248, 1269, 1296, 1316, 1329, 1349, 1376, 1379, 1384, 1391, 1406, 1434, 1440, 1477, 1486, 1501, 1526, 2288, 2981, 3040, 3054, 3059, 3064, 3070, 3077, 3103, 3105, 3114, 3133, 3580
Zero-point energy: 131.5 kcal/mol
Entropy at 298.15 K (vibrations below 60 cm^-1 counted as 60): 459.6 J/(mol K)
Rotational constants (GHz): 0.917, 0.509, 0.449